Deprotonation enthalpies of CN(C)CNC(=O)CN(C)C (computed, gas phase, 298.15 K, ±0.5 kcal/mol)

ion formed,atom,deprotonation enthalpy (kcal/mol)
CN(C)C[N-]C(=O)CN(C)C,N,358.5
CN(C)[CH-]C(=O)NCN(C)C,C,373.8